Computed geometry (gas phase, Å, at the energy minimum)

O=[N+]([O-])C=C=CF, C3H2FNO2

Rotational constants (GHz): 8.916, 1.258, 1.160

9
O=[N+]([O-])C=C=CF C3H2FNO2
O 1.1490 -1.4879 -0.8933
C -0.2762 0.6232 0.0463
H -0.7630 -0.7644 1.5903
H -1.0791 1.9505 -1.3808
N 0.5413 -1.6389 0.1503
O 0.5178 -2.6555 0.8303
F 0.5075 2.7463 -0.3998
C -0.3449 1.7442 -0.6173
C -0.2524 -0.5175 0.6741

O=[N+]([O-])C=C=Cc1ccccc1, C9H7NO2

Rotational constants (GHz): 2.815, 0.399, 0.374

19
O=[N+]([O-])C=C=Cc1ccccc1 C9H7NO2
H 0.7407 -1.2077 0.5124
C 2.6812 0.3421 -1.5005
C -1.7578 1.0823 0.5763
H -0.0846 2.0493 -1.2428
N 2.8465 -0.5942 -2.6153
C -2.2135 -0.7198 2.1052
O 4.0015 -0.9046 -2.8763
C -0.5517 0.4831 0.2128
H -2.0463 2.0196 0.1190
O 1.8534 -0.9976 -3.1960
C -1.0130 -1.3266 1.7413
H -2.8554 -1.1870 2.8380
C -0.1870 -0.7317 0.8008
C 1.4915 0.7427 -1.1461
H 3.6193 0.6285 -1.0542
H -0.7248 -2.2663 2.1903
C -2.5852 0.4836 1.5195
H -3.5173 0.9562 1.7940
C 0.3024 1.1483 -0.7786

O=[N+]([O-])C=C=Cc1cccs1, C7H5NO2S

Rotational constants (GHz): 2.801, 0.443, 0.415

16
O=[N+]([O-])C=C=Cc1cccs1 C7H5NO2S
N -2.3410 0.4428 -2.7041
C -0.3047 0.7797 -1.4716
H -0.1986 -0.7253 3.8625
O -2.1564 -0.7617 -2.7171
C 0.2780 -0.6283 2.9020
C 0.7253 0.2437 -0.8635
H -1.5808 2.3515 -2.1447
C 1.8325 -0.7010 1.1930
H 2.7786 -0.8976 0.7114
O -3.3065 1.0233 -3.1826
C -1.3407 1.3041 -2.0642
S -0.5906 0.0275 1.5822
H 2.2607 -1.4065 3.2464
C 1.5537 -0.9744 2.5563
C 0.7616 -0.1517 0.5329
H 1.6287 0.0739 -1.4389

O=[N+]([O-])c1ccc(C=C=CB(O)O)cc1, C9H8BNO4

Rotational constants (GHz): 1.656, 0.216, 0.202

23
O=[N+]([O-])c1ccc(C=C=CB(O)O)cc1 C9H8BNO4
C 0.1886 1.6700 1.4656
C -0.5657 2.9074 -0.4818
O 0.6106 -5.1476 0.2604
C 0.7766 -1.7386 -1.1469
C -0.3671 1.7771 -1.2617
H -0.0929 -5.7266 0.5619
C 0.3015 -0.5843 -1.5598
H -1.4423 -2.8568 -0.4981
C 0.1078 0.5904 -0.6982
B 0.1342 -3.9583 -0.1867
C 0.3834 0.5518 0.6738
C -0.2840 2.8329 0.8718
H 0.3949 1.6581 2.5240
C 1.1701 -2.9057 -0.7055
N -0.4915 4.0208 1.7058
O -0.9032 5.0331 1.1579
H -0.5812 1.8156 -2.3210
H 0.7534 -0.3624 1.1174
H -0.9298 3.8313 -0.9020
O -0.2398 3.9264 2.8982
H 2.2304 -3.1365 -0.7029
H 0.0537 -0.4739 -2.6096
O -1.2076 -3.7241 -0.1626

O=[N+]([O-])c1ccc(C=C=CC(F)F)cc1, C10H7F2NO2

Rotational constants (GHz): 1.738, 0.201, 0.183

22
O=[N+]([O-])c1ccc(C=C=CC(F)F)cc1 C10H7F2NO2
O -0.0622 4.4387 1.6594
C -1.2498 1.0063 -1.2969
H 1.1136 -0.0937 0.8720
C 0.5891 -2.1468 -0.7246
F 1.1251 -5.2380 0.5150
F 1.8026 -3.7516 1.9555
C 1.4011 -3.0426 -0.2318
H -0.0431 -3.7790 1.2044
H 2.4088 -3.1729 -0.6076
C 0.9844 -3.9395 0.8862
C -0.3521 0.1292 -0.6852
C -1.3840 2.3131 -0.8500
C -0.2396 -1.2448 -1.1943
H -0.8850 -1.5206 -2.0205
N -0.7429 4.1054 0.7010
H -2.0694 3.0053 -1.3121
C 0.4163 0.5803 0.3938
C 0.2922 1.8797 0.8528
H -1.8455 0.6638 -2.1318
O -1.5259 4.8361 0.1121
C -0.6089 2.7259 0.2201
H 0.8752 2.2457 1.6826

O=[N+]([O-])c1ccc(C=C=CCO)cc1, C10H9NO3

Rotational constants (GHz): 2.306, 0.235, 0.218

23
O=[N+]([O-])c1ccc(C=C=CCO)cc1 C10H9NO3
C -2.1964 -0.7228 -1.9875
H 2.4091 -0.0570 -0.7812
C 1.5528 -0.1100 -0.1183
O -3.5016 -1.0069 -3.8643
H 1.6293 2.2817 2.4178
C 1.7510 0.0150 1.1746
N -3.4905 -0.9301 -2.6444
C 0.2419 -0.3246 -0.7454
H 1.1601 1.5070 3.9363
C -2.1540 -0.6291 -0.6025
C 0.1617 -0.4256 -2.1362
O -4.4802 -1.0130 -1.9318
C -1.0574 -0.6248 -2.7682
H 3.8174 1.8092 3.0986
C 1.9291 0.1659 2.4606
C 1.9014 1.5091 3.1394
H -3.0670 -0.7120 -0.0352
H 1.0627 -0.3461 -2.7289
H -0.8760 -0.3541 1.0891
C -0.9306 -0.4294 0.0120
O 3.1357 1.7989 3.7736
H -1.1353 -0.7034 -3.8408
H 2.1368 -0.6975 3.0832